**Calculated conformers of CC(C)CC(=N)OCO (gas phase, atoms numbered as in the SMILES, hydrogens last, ±0.4 kJ/mol)**

conformer	shape	ΔE (kJ/mol)
1	C1-C2-C4-C5 -58°; C2-C4-C5-N6 119°; C4-C5-O7-C8 -178°; C5-O7-C8-O9 -67°; O7-C8-O9-H22 71°; hydrogen bond O9-H···N6 2.12 Å	0.00
2	C1-C2-C4-C5 -60°; C2-C4-C5-N6 -76°; C4-C5-O7-C8 -174°; C5-O7-C8-O9 -67°; O7-C8-O9-H22 70°; hydrogen bond O9-H···N6 2.10 Å	4.18
3	C1-C2-C4-C5 62°; C2-C4-C5-N6 90°; C4-C5-O7-C8 -179°; C5-O7-C8-O9 -66°; O7-C8-O9-H22 71°; hydrogen bond O9-H···N6 2.11 Å	4.87
4	C1-C2-C4-C5 65°; C2-C4-C5-N6 -90°; C4-C5-O7-C8 -174°; C5-O7-C8-O9 -67°; O7-C8-O9-H22 70°; hydrogen bond O9-H···N6 2.11 Å	5.91
5	C1-C2-C4-C5 60°; C2-C4-C5-N6 -119°; C4-C5-O7-C8 180°; C5-O7-C8-O9 178°; O7-C8-O9-H22 67°	19.47